# Computed conformers (gas phase, atoms numbered as in the SMILES, hydrogens last, from a machine-learned potential, ±0.004 eV)

## C=CC[C@H]1CSCS1

conformer: shape | energy above the lowest (eV)
- 1: C1-C2-C3-C4 -113°; C2-C3-C4-C5 64° | 0.000
- 2: C1-C2-C3-C4 -119°; C2-C3-C4-C5 177° | 0.024
- 3: C1-C2-C3-C4 -118°; C2-C3-C4-C5 66° | 0.026
- 4: C1-C2-C3-C4 109°; C2-C3-C4-C5 62° | 0.034
- 5: C1-C2-C3-C4 120°; C2-C3-C4-C5 180° | 0.041

18
C=CC[C@H]1CSCS1 conformer 1, 0.000 eV
C -0.9861 -2.0710 1.4516
C -0.1436 -1.9465 0.4271
C 0.7624 -0.7720 0.2236
C 0.3725 0.0477 -1.0101
C -1.0007 0.6943 -0.8992
S -0.8889 2.1002 0.2423
C 0.8753 2.4702 -0.0297
S 1.5254 1.4064 -1.3352
H -1.6285 -2.9333 1.5534
H -1.0478 -1.3076 2.2164
H -0.1075 -2.7255 -0.3282
H 1.7920 -1.1080 0.0925
H 0.7331 -0.1290 1.1049
H 0.4053 -0.5826 -1.9020
H -1.7294 0.0004 -0.4808
H -1.3384 1.0371 -1.8736
H 1.4128 2.3188 0.9030
H 0.9922 3.5003 -0.3560

18
C=CC[C@H]1CSCS1 conformer 2, 0.024 eV
C -0.7158 2.1820 2.0897
C -0.5201 1.6386 0.8892
C -0.5511 0.1673 0.6243
C 0.7749 -0.3734 0.0868
C 0.7617 -1.8832 -0.1102
S -0.1840 -2.2776 -1.6103
C 0.0535 -0.6766 -2.4472
S 1.2403 0.3181 -1.5238
H -0.9231 1.5684 2.9571
H -0.6810 3.2515 2.2358
H -0.3127 2.2772 0.0385
H -0.7880 -0.3632 1.5503
H -1.3407 -0.0745 -0.0918
H 1.5852 -0.1003 0.7657
H 1.7763 -2.2600 -0.2115
H 0.2694 -2.3851 0.7229
H 0.4609 -0.8380 -3.4415
H -0.9057 -0.1712 -2.5240

18
C=CC[C@H]1CSCS1 conformer 3, 0.026 eV
C -1.2506 -2.7438 0.0686
C -1.4378 -1.5010 0.5091
C -1.2564 -0.2739 -0.3294
C -0.1499 0.6247 0.2240
C 1.2276 -0.0061 0.1460
S 2.4390 1.2619 0.5614
C 1.6250 2.6165 -0.3358
S -0.0722 2.1423 -0.7698
H -0.9583 -2.9362 -0.9556
H -1.3903 -3.5976 0.7153
H -1.7305 -1.3427 1.5420
H -2.1888 0.2953 -0.3556
H -1.0132 -0.5504 -1.3568
H -0.3677 0.8899 1.2597
H 1.4031 -0.4035 -0.8537
H 1.3406 -0.8082 0.8750
H 2.1533 2.8447 -1.2574
H 1.6271 3.4881 0.3129

18
C=CC[C@H]1CSCS1 conformer 4, 0.034 eV
C 1.0763 -0.2059 -2.8505
C 0.2620 0.1739 -1.8665
C -0.0185 -0.6523 -0.6484
C 0.6140 -0.0732 0.6205
C 0.1098 1.3126 0.9988
S -1.5771 1.1569 1.6477
C -1.4092 -0.5438 2.2834
S 0.2943 -1.1054 2.0751
H 1.2545 0.4234 -3.7101
H 1.5803 -1.1635 -2.8206
H -0.2344 1.1354 -1.9367
H 0.3653 -1.6621 -0.7912
H -1.0975 -0.7265 -0.4950
H 1.6999 -0.0459 0.5091
H 0.7557 1.7524 1.7542
H 0.0627 1.9782 0.1377
H -1.6361 -0.5670 3.3458
H -2.1020 -1.1871 1.7468

## CC#C[C@H]1CSCS1

- 1: differs in other angles | 0.000
- 2: differs in other angles | 0.011

16
CC#C[C@H]1CSCS1 conformer 1, 0.000 eV
C 0.6049 -2.2834 -1.9905
C 0.5970 -1.0245 -1.2524
C 0.5920 0.0139 -0.6384
C 0.5392 1.2577 0.1209
C -0.8691 1.8498 0.1710
S -1.8680 0.8983 1.3542
C -0.4772 0.1367 2.2509
S 1.0342 1.0244 1.8564
H -0.3116 -2.3963 -2.5665
H 1.4480 -2.3236 -2.6772
H 0.6831 -3.1266 -1.3067
H 1.2334 1.9890 -0.2948
H -0.8168 2.8871 0.4923
H -1.3504 1.7850 -0.8030
H -0.3896 -0.9078 1.9630
H -0.6492 0.2203 3.3209

16
CC#C[C@H]1CSCS1 conformer 2, 0.011 eV
C 0.7660 -0.6856 -3.4086
C 0.6203 -0.4819 -1.9714
C 0.5045 -0.3152 -0.7825
C 0.3556 -0.0914 0.6484
C -0.0458 1.3391 0.9859
S -0.4109 1.3878 2.7493
C -1.2385 -0.2316 2.8339
S -0.9831 -1.1511 1.2913
H -0.0371 -1.3136 -3.7896
H 0.7332 0.2660 -3.9355
H 1.7145 -1.1689 -3.6344
H 1.2809 -0.3406 1.1676
H -0.9065 1.6342 0.3897
H 0.7782 2.0290 0.8067
H -2.3098 -0.1083 2.9676
H -0.8213 -0.7677 3.6816

## CC(=O)[C@H]1CSCS1

- 1: C1-C2-C4-C5 159° | 0.000
- 2: C1-C2-C4-C5 -165° | 0.015
- 3: C1-C2-C4-C5 179° | 0.033
- 4: C1-C2-C4-C5 -84° | 0.088
- 5: C1-C2-C4-C5 77° | 0.098

16
CC(=O)[C@H]1CSCS1 conformer 1, 0.000 eV
C -0.7798 -1.4630 1.6699
C -0.8156 -0.4510 0.5563
O -1.6701 0.4038 0.4785
C 0.2966 -0.5369 -0.4776
C -0.0586 0.1492 -1.7953
S 0.4364 1.9020 -1.7767
C 1.0770 1.9117 -0.0893
S 1.7492 0.2784 0.2503
H 0.2218 -1.5466 2.0868
H -1.0549 -2.4384 1.2647
H -1.4891 -1.1827 2.4419
H 0.5786 -1.5786 -0.6360
H 0.4644 -0.3317 -2.6176
H -1.1335 0.0917 -1.9528
H 0.2912 2.1571 0.6216
H 1.8863 2.6351 -0.0247

16
CC(=O)[C@H]1CSCS1 conformer 2, 0.015 eV
C 0.4930 2.3554 -0.2329
C 0.8137 1.0599 0.4607
O 1.2609 1.0279 1.5837
C 0.6047 -0.2376 -0.3256
C 0.6039 -1.4602 0.5756
S -1.0353 -1.5805 1.3137
C -1.8452 -1.4462 -0.2815
S -0.9424 -0.2325 -1.2982
H -0.5836 2.5161 -0.2015
H 0.7820 2.3246 -1.2830
H 0.9981 3.1681 0.2791
H 1.4217 -0.3017 -1.0503
H 0.8237 -2.3615 0.0058
H 1.3252 -1.3378 1.3800
H -2.8607 -1.0903 -0.1295
H -1.8596 -2.4037 -0.7961

16
CC(=O)[C@H]1CSCS1 conformer 3, 0.033 eV
C -1.5325 -0.4985 1.9529
C -1.0155 -0.8741 0.5911
O -1.6286 -1.5968 -0.1608
C 0.3437 -0.3056 0.2015
C 0.7949 -0.7575 -1.1758
S 2.1242 0.3323 -1.7092
C 1.1514 1.7970 -1.3435
S 0.2563 1.5291 0.2190
H -2.4012 -1.1020 2.1958
H -0.7556 -0.6292 2.7057
H -1.8097 0.5565 1.9513
H 1.0745 -0.5990 0.9567
H 1.1748 -1.7768 -1.1485
H -0.0383 -0.7168 -1.8747
H 1.8198 2.6450 -1.2190
H 0.4417 1.9964 -2.1423

16
CC(=O)[C@H]1CSCS1 conformer 4, 0.088 eV
C -1.9915 -1.0676 0.5556
C -0.7800 -1.3848 -0.2760
O -0.7276 -2.3482 -1.0053
C 0.4116 -0.4355 -0.2229
C 0.2037 0.7257 -1.1909
S 1.4721 1.9849 -0.8709
C 1.9193 1.4291 0.8062
S 0.6609 0.2983 1.4131
H -2.8214 -1.6860 0.2290
H -1.7702 -1.2791 1.6033
H -2.2469 -0.0108 0.4934
H 1.2950 -1.0034 -0.5120
H 0.3142 0.3852 -2.2192
H -0.7838 1.1639 -1.0566
H 1.9542 2.2859 1.4740
H 2.8905 0.9426 0.7791

## COC(=O)[C@H]1CSCS1

- 1: C1-O2-C3-O4 -3°; O2-C3-C5-C6 163° | 0.000
- 2: C1-O2-C3-O4 -3°; O2-C3-C5-C6 149° | 0.004
- 3: C1-O2-C3-O4 -1°; O2-C3-C5-C6 -116° | 0.043

17
COC(=O)[C@H]1CSCS1 conformer 1, 0.000 eV
C 1.3093 -2.7994 -0.8016
O 0.2187 -1.9456 -0.4315
C 0.5870 -0.7820 0.1186
O 1.7281 -0.4722 0.3425
C -0.6260 0.0778 0.3956
C -0.3097 1.2042 1.3679
S -1.5421 2.4976 1.1563
C -1.2816 2.5175 -0.6197
S -1.1734 0.7985 -1.2010
H 1.9377 -2.3039 -1.5369
H 1.9061 -3.0472 0.0717
H 0.8519 -3.6872 -1.2215
H -1.4356 -0.5484 0.7631
H -0.3504 0.8535 2.3977
H 0.6870 1.5923 1.1668
H -2.1361 2.9876 -1.0999
H -0.3707 3.0569 -0.8681

17
COC(=O)[C@H]1CSCS1 conformer 2, 0.004 eV
C 1.0101 0.8955 -2.6432
O -0.0012 0.2060 -1.8977
C 0.3301 -0.0553 -0.6277
O 1.4015 0.2046 -0.1401
C -0.8228 -0.6792 0.1200
C -0.3485 -1.6373 1.2146
S -0.1756 -0.7843 2.8145
C -0.6034 0.8623 2.2118
S -1.7828 0.6681 0.8681
H 1.9263 0.3122 -2.6649
H 0.6043 1.0147 -3.6403
H 1.2122 1.8628 -2.1914
H -1.4836 -1.1761 -0.5875
H -1.0754 -2.4344 1.3448
H 0.6140 -2.0613 0.9362
H -1.0885 1.4127 3.0144
H 0.2833 1.3891 1.8683

17
COC(=O)[C@H]1CSCS1 conformer 3, 0.043 eV
C -1.4028 2.2934 0.1948
O -0.7682 1.0597 0.5582
C -1.0572 0.0397 -0.2482
O -1.8008 0.1140 -1.1936
C -0.3478 -1.2593 0.1070
C 0.5877 -1.6504 -1.0314
S 2.0401 -0.5725 -0.9278
C 2.0219 -0.3437 0.8822
S 0.6500 -1.2697 1.6037
H -2.4830 2.1797 0.2164
H -1.0753 3.0144 0.9343
H -1.0930 2.5916 -0.8030
H -1.1200 -2.0198 0.2309
H 0.8748 -2.6938 -0.9340
H 0.1186 -1.4783 -1.9985
H 2.9410 -0.7226 1.3207
H 1.9140 0.7176 1.0883

## C[S@](=O)[C@@H]1CSCS1

- 1: C1-S2-C4-C5 59° | 0.000
- 2: C1-S2-C4-C5 176° | 0.025
- 3: C1-S2-C4-C5 -169° | 0.035
- 4: C1-S2-C4-C5 60° | 0.068
- 5: C1-S2-C4-C5 -66° | 0.093

16
C[S@](=O)[C@@H]1CSCS1 conformer 1, 0.000 eV
C 2.0973 -0.1883 -0.2925
S 1.0791 -1.6570 -0.1556
O 0.9430 -2.1963 -1.5324
C -0.5607 -0.9207 0.2164
C -1.0712 0.0368 -0.8560
S -0.6950 1.7373 -0.3867
C -1.1917 1.4680 1.3160
S -0.5759 -0.1546 1.8560
H 1.7610 0.4102 -1.1344
H 3.1018 -0.5635 -0.4737
H 2.0620 0.3778 0.6343
H -1.1894 -1.8118 0.2310
H -0.5974 -0.1887 -1.8128
H -2.1479 -0.0824 -0.9673
H -0.7409 2.2343 1.9421
H -2.2740 1.4990 1.4156

16
C[S@](=O)[C@@H]1CSCS1 conformer 2, 0.025 eV
C 1.7814 0.7325 1.7377
S 0.2315 1.3203 1.0569
O -0.8511 0.7394 1.8818
C 0.2847 0.3712 -0.5161
C -1.0489 0.6588 -1.2173
S -1.4853 -0.7189 -2.2900
C -1.0942 -1.8957 -0.9924
S 0.5018 -1.4115 -0.2875
H 1.6985 -0.3402 1.9005
H 1.9206 1.2508 2.6829
H 2.5947 0.9733 1.0542
H 1.1310 0.7626 -1.0817
H -0.9876 1.5642 -1.8169
H -1.8273 0.7787 -0.4626
H -1.8635 -1.8986 -0.2240
H -0.9864 -2.8871 -1.4254

16
C[S@](=O)[C@@H]1CSCS1 conformer 3, 0.035 eV
C -1.0793 2.2426 -0.0903
S -0.8952 0.7704 0.9155
O 0.3292 0.9745 1.7207
C -0.4982 -0.3724 -0.4731
C -0.5439 -1.8210 -0.0014
S 1.0655 -2.3137 0.6836
C 2.0323 -0.9056 0.0668
S 1.0989 -0.0650 -1.2278
H -0.1547 2.4012 -0.6434
H -1.9341 2.1325 -0.7559
H -1.2501 3.0604 0.6051
H -1.2705 -0.1941 -1.2246
H -0.7830 -2.4649 -0.8445
H -1.3011 -1.9498 0.7728
H 2.9493 -1.2760 -0.3847
H 2.2350 -0.2191 0.8812

16
C[S@](=O)[C@@H]1CSCS1 conformer 4, 0.068 eV
C -0.4665 1.8896 0.8729
S -1.7479 0.6360 0.7502
O -1.9243 0.0734 2.1110
C -0.8419 -0.6514 -0.1851
C 0.4089 -1.1526 0.5245
S 1.4155 -2.0196 -0.6924
C 1.2843 -0.6525 -1.8489
S -0.4465 -0.0899 -1.8668
H 0.3065 1.5453 1.5555
H -0.9555 2.7661 1.2902
H -0.0723 2.1144 -0.1154
H -1.5771 -1.4526 -0.2535
H 0.1469 -1.8365 1.3275
H 0.9864 -0.3297 0.9405
H 1.5365 -1.0015 -2.8470
H 1.9470 0.1614 -1.5632

## Clc1ccc([C@H]2CSCS2)cc1

- 1: C4-C5-C6-C7 -15° | 0.000
- 2: C4-C5-C6-C7 120° | 0.001